# Isomers, computed (gas phase, 298.15 K)

## C4H4ClNOS (±0.4 kcal/mol)

isomer: relative enthalpy (kcal/mol)
N#CCC(=S)OCCl: 13.4
CSc1nc(Cl)co1: 7.6
OCc1nc(Cl)cs1: 0.0
CSc1cnoc1Cl: 34.1
CSc1cc(Cl)on1: 31.1
Sc1cc(CCl)on1: 28.2
N#CCC(=O)SCCl: 1.8
COc1scnc1Cl: 15.1

## C7H10O (±0.18 kcal/mol)

C=C(C)/C(C)=C\C=O: 1.5
C=C(C)/C(C)=C/C=O: 0.0